## Geometry of O=C(O)/C=C\C(=O)OCOc1ccccc1, C11H10O5 (computed, isolated molecules, Å, at the energy minimum)

26
C11H10O5
H -2.7719 -3.1312 -0.5047
C -2.3616 -2.6252 0.3574
O 0.6561 -0.7662 1.3903
C 0.9233 1.6265 -2.1030
C 1.0747 2.8900 -2.5279
C -1.1029 -2.0336 0.2583
O 1.1220 -0.2967 -0.8413
O 2.1613 1.5231 -0.0389
O 1.7809 5.1007 -2.6330
H -4.0653 -3.0147 1.6003
C -0.5768 -1.3822 1.3673
H -0.8618 -0.7841 3.3951
H 2.4992 -0.6736 0.6521
H -3.1093 -1.8275 3.5576
C -2.5516 -1.8898 2.6342
C 1.8200 4.0798 -1.9928
H 1.5144 -2.0565 0.0403
C -1.2984 -1.3031 2.5544
C 1.4777 0.9954 -0.8893
C 1.5180 -1.0115 0.3401
O 2.4935 3.9936 -0.8554
H 2.4199 3.0976 -0.4648
H 0.5769 3.1538 -3.4511
H -0.5690 -2.0670 -0.6788
H 0.3196 0.9601 -2.7025
C -3.0890 -2.5579 1.5362

Rotational constants (GHz): 1.324, 0.206, 0.201